Geometry and vibrations of OC/C=C/C=N\CCO, C6H11NO2, calculated (isolated molecules, Å, at the energy minimum):

Frequencies (harmonic, cm-1): 28, 68, 87, 132, 159, 196, 237, 264, 286, 345, 472, 489, 512, 632, 672, 782, 849, 913, 952, 955, 1004, 1032, 1042, 1106, 1112, 1128, 1159, 1213, 1234, 1266, 1268, 1300, 1330, 1379, 1389, 1416, 1443, 1460, 1469, 1509, 1516, 1675, 1708, 2993, 3012, 3015, 3022, 3070, 3096, 3104, 3150, 3215, 3778, 3866
Zero-point energy: 106.5 kcal/mol
Entropy at 298.15 K (vibrations below 60 cm^-1 counted as 60): 422.3 J/(mol K)
Rotational constants (GHz): 4.776, 0.542, 0.499

20
OC/C=C/C=N\CCO C6H11NO2
C -1.9742 -1.2091 0.1321
O 2.4288 3.2369 0.6416
C -0.8042 0.9198 0.1164
H -1.7759 1.3967 0.2381
N 0.2072 1.6957 0.0639
H -2.7708 -2.9665 -0.7364
H 0.1044 -1.0852 -0.0688
H 2.2537 2.7089 -1.3526
C 2.4962 2.2659 -0.3814
H 3.5228 1.9057 -0.4157
C 1.5397 1.1242 -0.0998
C -2.0985 -2.6923 0.0840
H -2.9047 -0.6637 0.2528
C -0.8204 -0.5389 0.0442
O -0.8211 -3.2721 -0.0913
H -2.5634 -3.0389 1.0137
H 1.5757 0.3928 -0.9121
H -0.9221 -4.2242 -0.1110
H 1.4894 3.4176 0.7554
H 1.8374 0.6266 0.8268